## Bond dissociation enthalpy by substituent, calculated (gas phase, 298.15 K, ±1.8 kJ/mol)

substituent	molecule	product	bond dissociation enthalpy (kJ/mol)
mercapto	CC(C)CCS	[CH2]C(C)CCS + [H]	425.5
phenyl	CC(C)CCc1ccccc1	[CH2]C(C)CCc1ccccc1 + [H]	424.7
bromo	CC(C)CCBr	[CH2]C(C)CCBr + [H]	425.8
benzyl	CC(C)CCCc1ccccc1	[CH2]C(C)CCCc1ccccc1 + [H]	425.6
ethyl	CCCCC(C)C	[CH2]C(C)CCCC + [H]	425.5
hydroxymethyl	CC(C)CCCO	[CH2]C(C)CCCO + [H]	425.0
cyclopropyl	CC(C)CCC1CC1	[CH2]C(C)CCC1CC1 + [H]	425.0
methoxy	COCCC(C)C	[CH2]C(C)CCOC + [H]	425.5
vinyl	C=CCCC(C)C	[CH2]C(C)CCC=C + [H]	425.3
acetamido	CC(=O)NCCC(C)C	[CH2]C(C)CCNC(C)=O + [H]	425.3
carbamoyl	CC(C)CCC(N)=O	[CH2]C(C)CCC(N)=O + [H]	424.1
nitro	CC(C)CC[N+](=O)[O-]	[CH2]C(C)CC[N+](=O)[O-] + [H]	426.1
hydroxy	CC(C)CCO	[CH2]C(C)CCO + [H]	423.7
acetyl	CC(=O)CCC(C)C	[CH2]C(C)CCC(C)=O + [H]	424.8
methyl	CCCC(C)C	[CH2]C(C)CCC + [H]	425.2
methoxycarbonyl	COC(=O)CCC(C)C	[CH2]C(C)CCC(=O)OC + [H]	425.5
cyano	CC(C)CCC#N	[CH2]C(C)CCC#N + [H]	425.4
formyl	CC(C)CCC=O	[CH2]C(C)CCC=O + [H]	424.3
trifluoromethyl	CC(C)CCC(F)(F)F	[CH2]C(C)CCC(F)(F)F + [H]	426.2
tert-butyl	CC(C)CCC(C)(C)C	[CH2]C(C)CCC(C)(C)C + [H]	425.7
acetoxy	CC(=O)OCCC(C)C	[CH2]C(C)CCOC(C)=O + [H]	426.0
isopropyl	CC(C)CCC(C)C	[CH2]C(C)CCC(C)C + [H]	425.7
methylthio	CSCCC(C)C	[CH2]C(C)CCSC + [H]	425.5
dimethylamino	CC(C)CCN(C)C	[CH2]C(C)CCN(C)C + [H]	426.5
methylsulfonyl	CC(C)CCS(C)(=O)=O	[CH2]C(C)CCS(C)(=O)=O + [H]	426.3
carboxy	CC(C)CCC(=O)O	[CH2]C(C)CCC(=O)O + [H]	425.3
H	CCC(C)C	[CH2]C(C)CC + [H]	425.4
amino	CC(C)CCN	[CH2]C(C)CCN + [H]	425.5
aminomethyl	CC(C)CCCN	[CH2]C(C)CCCN + [H]	425.9
chloro	CC(C)CCCl	[CH2]C(C)CCCl + [H]	425.6
ethynyl	C#CCCC(C)C	C#CCCC([CH2])C + [H]	425.5
fluoro	CC(C)CCF	[CH2]C(C)CCF + [H]	423.3